A distorted molecule: computed forces (eV/Å, ±0.009) and positions (Å); atoms in the order of the SMILES, hydrogens last

O=C(Cc1ccccc1)/N=C/CCO:

Energy above the relaxed shape: 2.874 eV

{"atoms": ["O", "C", "C", "C", "C", "C", "C", "C", "C", "N", "C", "C", "C", "O", "H", "H", "H", "H", "H", "H", "H", "H", "H", "H", "H", "H", "H"],
 "forces": [[1.024, -0.676, -1.448], [1.361, 1.361, 0.836], [-0.668, -3.227, 2.027], [-2.105, -0.253, 1.556], [1.513, 1.225, -0.195], [0.088, 0.328, 2.856], [-1.425, 2.001, 5.571], [6.154, -5.356, -3.913], [-0.083, 2.84, 0.462], [-1.406, 0.526, 1.836], [1.892, -1.424, -4.711], [1.484, 0.807, 4.9], [-3.656, -2.189, -4.799], [1.259, 0.583, -0.089], [-0.319, 0.768, -1.634], [0.049, 1.099, -0.011], [-0.982, -0.528, -1.598], [0.333, -0.893, -1.868], [-0.925, 0.813, -0.226], [-1.779, -0.081, -2.683], [-1.383, 0.229, 0.047], [-0.789, -0.302, 0.601], [-1.163, -0.624, 0.074], [-0.712, 0.425, -0.587], [2.438, -1.409, 1.759], [0.067, 4.873, 1.237], [-0.268, -0.917, 0.0]],
 "positions": [[2.737, -1.486, -1.27], [1.833, -1.196, -0.555], [0.954, -2.14, 0.103], [-0.47, -1.722, 0.067], [-1.143, -1.201, 1.254], [-2.387, -0.607, 1.125], [-3.117, -0.65, -0.081], [-2.569, -1.154, -1.101], [-1.249, -1.912, -1.063], [1.722, 0.114, -0.046], [1.676, 1.094, -0.826], [1.59, 2.517, -0.649], [1.32, 2.687, 0.963], [-0.026, 2.185, 1.241], [1.282, -2.327, 1.199], [1.058, -3.171, -0.333], [-0.548, -1.03, 2.224], [-2.784, -0.107, 2.087], [-4.136, -0.391, -0.055], [-3.044, -1.315, -1.977], [-0.633, -2.299, -1.904], [1.955, 0.884, -1.907], [2.577, 3.01, -0.918], [0.779, 2.941, -1.181], [2.006, 2.224, 1.536], [1.19, 3.647, 1.1], [0.074, 1.247, 1.155]]}